## Conformers (calculated, isolated molecules, atoms numbered as in the SMILES, hydrogens last, ±0.004 eV)

### FC(F)(F)OC[C@@H](Cl)c1ccc(Cl)cc1

| conformer | shape | energy above the lowest (eV) |
| --- | --- | --- |
| 1 | F1-C2-O5-C6 59°; C2-O5-C6-C7 172°; O5-C6-C7-Cl8 175°; C6-C7-C9-C10 115° | 0.000 |
| 2 | F1-C2-O5-C6 57°; C2-O5-C6-C7 161°; O5-C6-C7-Cl8 173°; C6-C7-C9-C10 110° | 0.000 |
| 3 | F1-C2-O5-C6 177°; C2-O5-C6-C7 -98°; O5-C6-C7-Cl8 -179°; C6-C7-C9-C10 113° | 0.007 |
| 4 | F1-C2-O5-C6 -177°; C2-O5-C6-C7 -168°; O5-C6-C7-Cl8 64°; C6-C7-C9-C10 110° | 0.015 |
| 5 | F1-C2-O5-C6 60°; C2-O5-C6-C7 -179°; O5-C6-C7-Cl8 -66°; C6-C7-C9-C10 101° | 0.041 |

### C1C[C@@H]2CSC[C@@H]3SCC[C@@]23O1

| conformer | shape | energy above the lowest (eV) |
| --- | --- | --- |
| 1 | C2 on C3 equatorial; S8 on C7 equatorial; C10 on C11 equatorial; O12 on C11 axial | 0.000 |
| 2 | differs in other angles | 0.079 |

### C1C[C@@H]2CSC[C@@H]3SCC[C@]23O1

| conformer | shape | energy above the lowest (eV) |
| --- | --- | --- |
| 1 | C2 on C3 equatorial; S8 on C7 equatorial; C10 on C11 axial; O12 on C11 equatorial | 0.000 |
| 2 | differs in other angles | 0.063 |
| 3 | differs in other angles | 0.180 |

### C1C[C@@H]2CSC[C@H]3SCC[C@@]23O1

| conformer | shape | energy above the lowest (eV) |
| --- | --- | --- |
| 1 | differs in other angles | 0.000 |
| 2 | differs in other angles | 0.091 |
| 3 | differs in other angles | 0.112 |

### C=C(C)/C=C(/C)C#N

| conformer | shape | energy above the lowest (eV) |
| --- | --- | --- |
| 1 | C1-C2-C4-C5 180° | 0.000 |
| 2 | C1-C2-C4-C5 39° | 0.086 |

### C[Si](C)(C)NN/C=C(/CC(=O)O)c1cccnc1

| conformer | shape | energy above the lowest (eV) |
| --- | --- | --- |
| 1 | C1-Si2-N5-N6 54°; Si2-N5-N6-C7 136°; N5-N6-C7-C8 150°; C7-C8-C9-C10 101°; C8-C9-C10-O11 -3° | 0.000 |
| 2 | C1-Si2-N5-N6 -56°; Si2-N5-N6-C7 -135°; N5-N6-C7-C8 -150°; C7-C8-C9-C10 128°; C8-C9-C10-O11 122° | 0.005 |
| 3 | C1-Si2-N5-N6 -176°; Si2-N5-N6-C7 -139°; N5-N6-C7-C8 -150°; C7-C8-C9-C10 113°; C8-C9-C10-O11 -11° | 0.011 |
| 4 | C1-Si2-N5-N6 56°; Si2-N5-N6-C7 134°; N5-N6-C7-C8 152°; C7-C8-C9-C10 -23°; C8-C9-C10-O11 91° | 0.083 |
| 5 | C1-Si2-N5-N6 176°; Si2-N5-N6-C7 136°; N5-N6-C7-C8 154°; C7-C8-C9-C10 -117°; C8-C9-C10-O11 -143° | 0.107 |